## Computed electron affinities of radicals (gas phase, 298.15 K, ±2 kJ/mol)

radical,anion,electron affinity (kJ/mol)
CC(=O)OCOC(=O)[C](N)c1ccccc1,CC(=O)OCOC(=O)[C-](N)c1ccccc1,161
CC(=O)OCOC(=O)C([NH])c1ccccc1,CC(=O)OCOC(=O)C([NH-])c1ccccc1,166
[CH2]C(=O)OCOC(=O)C(N)c1ccccc1,[CH2-]C(=O)OCOC(=O)C(N)c1ccccc1,222
[CH2]C(=O)c1nc(OC(C)=O)co1,[CH2-]C(=O)c1nc(OC(C)=O)co1,223
C#C[CH]C(=O)C=CC=C,C#C[CH-]C(=O)C=CC=C,225
NC(=O)c1cccc2cc(C[O])[nH]c12,NC(=O)c1cccc2cc(C[O-])[nH]c12,239
[CH2]C(=O)Oc1coc(C(C)=O)n1,[CH2-]C(=O)Oc1coc(C(C)=O)n1,242
[CH2]S(=O)(=O)c1cccc(OC(F)(F)F)c1,[CH2-]S(=O)(=O)c1cccc(OC(F)(F)F)c1,257
NC(=O)c1cccc2c1[N]C(CO)=C2,NC(=O)c1cccc2cc(CO)[n-]c12,302
[C]#CCC(=O)C=CC=C,[C-]#CCC(=O)C=CC=C,318
[NH]C(=O)c1cccc2cc(CO)[nH]c12,[NH-]C(=O)c1cccc2cc(CO)[nH]c12,330